## Calculated tautomers (isolated molecules, 298.15 K, ±1.5 kJ/mol)

tautomer A: tautomer B; ΔH (A to B) (kJ/mol); ΔG (A to B) (kJ/mol); B at equilibrium (%)
NC(=O)c1ccc(F)o1: N=C(O)c1ccc(F)o1; 50; 53; <1
Nc1ccc(C2CC2)o1: N=C1CC=C(C2CC2)O1; 9; 11; 1
Nc1ccc(C=O)o1: N=C1CC=C(C=O)O1; 35; 35; <1
Nc1ccc(C=O)o1: N=C1C=CC(C=O)O1; 34; 33; <1
Nc1ccc(C=O)o1: N=C1C=CC(=CO)O1; 32; 33; <1